Relaxed molecules: calculated positions (Å); atoms in the order of the SMILES, hydrogens last

C#C[C@@H]1[C@H]2[C@H](Oc3ccccc3)[C@@H]12

atom,x (Å),y (Å),z (Å)
C1,0.78,5.30,0.10
C2,0.28,4.24,-0.21
C3,-0.32,2.98,-0.58
C4,0.18,1.75,0.11
C5,-0.19,0.77,-0.95
O6,0.57,-0.39,-1.04
C7,0.15,-1.45,-0.27
C8,-0.85,-1.36,0.69
C9,-1.19,-2.50,1.42
C10,-0.55,-3.70,1.20
C11,0.46,-3.78,0.24
C12,0.81,-2.66,-0.50
C13,0.54,2.00,-1.32
H14,1.21,6.22,0.37
H15,-1.37,3.04,-0.84
H16,0.80,1.64,0.98
H17,-1.23,0.63,-1.24
H18,-1.35,-0.42,0.88
H19,-1.97,-2.43,2.16
H20,-0.82,-4.58,1.77
H21,0.97,-4.71,0.06
H22,1.58,-2.70,-1.25
H23,1.50,2.13,-1.79

C[Si](C)(C)/C=C/C=N\c1ccc(Cl)cc1

atom,x (Å),y (Å),z (Å)
C1,-2.00,0.79,-1.17
Si2,-0.63,0.85,-2.44
C3,-1.03,-0.26,-3.89
C4,-0.37,2.60,-3.04
C5,0.95,0.25,-1.65
C6,1.05,-0.17,-0.38
C7,2.31,-0.67,0.17
N8,2.52,-1.10,1.36
C9,1.48,-1.06,2.30
C10,0.84,-2.24,2.68
C11,-0.16,-2.22,3.64
C12,-0.50,-1.02,4.25
Cl13,-1.74,-0.99,5.46
C14,0.14,0.16,3.90
C15,1.13,0.14,2.93
H16,-2.15,-0.22,-0.80
H17,-1.78,1.44,-0.32
H18,-2.94,1.12,-1.61
H19,-1.93,0.08,-4.40
H20,-1.19,-1.29,-3.56
H21,-0.22,-0.26,-4.62
H22,-0.15,3.27,-2.22
H23,-1.27,2.97,-3.55
H24,0.45,2.65,-3.75
H25,1.87,0.22,-2.25
H26,0.19,-0.17,0.28
H27,3.15,-0.70,-0.51
H28,1.12,-3.17,2.21
H29,-0.67,-3.13,3.93
H30,-0.13,1.09,4.39
H31,1.65,1.05,2.65